# Computed geometry of CSC[C@@H](O)[C@H](O)[S@@](C)=O, C5H12O3S2 (isolated molecules, Å, at the energy minimum)

22
CSC[C@@H](O)[C@H](O)[S@@](C)=O C5H12O3S2
H 0.993 -1.640 0.651
H -0.954 -0.846 2.081
H 0.911 3.208 0.942
O -1.541 -1.035 1.331
H -1.588 -0.628 -0.640
O -0.029 1.474 -0.863
C -0.082 -1.666 -2.899
C 0.256 -1.624 -0.153
H 1.634 2.924 2.553
S 1.187 -1.302 -1.671
H -1.218 1.388 0.774
C 0.831 2.652 1.874
C -0.399 0.830 0.320
S 1.008 0.911 1.504
H 0.393 -1.597 -3.874
H -0.137 2.803 2.348
H -0.458 -2.677 -2.757
H -0.183 -2.620 -0.212
H -0.902 -0.953 -2.854
H 0.563 0.872 -1.344
C -0.856 -0.626 0.170
O 0.571 0.151 2.718

Rotational constants (GHz): 1.589, 0.640, 0.574